Computed bond dissociation enthalpies (gas phase, 298.15 K, machine-learned potential, ±0.5 kcal/mol):

Cc1ccc2c(CN)c[nH]c2c1

bond: radicals formed | bond dissociation enthalpy (kcal/mol)
C-H: Cc1ccc2c(CN)[c][nH]c2c1 + hydrogen atom, [H] | 119.1
C-H: Cc1[c]c2[nH]cc(CN)c2cc1 + hydrogen atom, [H] | 113.4
C-H: Cc1[c]cc2c(CN)c[nH]c2c1 + hydrogen atom, [H] | 112.9
C-H: Cc1c[c]c2c(CN)c[nH]c2c1 + hydrogen atom, [H] | 112.4
C-C: methyl radical, [CH3] + NCc1c[nH]c2c[c]ccc12 | 103.1
C-C: Cc1ccc2[c]c[nH]c2c1 + [CH2]N | 102.5
N-H: Cc1ccc2c(C[NH])c[nH]c2c1 + hydrogen atom, [H] | 100.2
N-H: Cc1ccc2c(c1)[N]C=C2CN + hydrogen atom, [H] | 90.1
C-H: [CH2]c1ccc2c(CN)c[nH]c2c1 + hydrogen atom, [H] | 88.7
C-H: Cc1ccc2c([CH]N)c[nH]c2c1 + hydrogen atom, [H] | 82.1
C-N: [CH2]c1c[nH]c2cc(C)ccc12 + amino radical, [NH2] | 72.6

Cc1ccc2c(Cc3ccccc3)c[nH]c2c1

C-H: Cc1ccc2c(Cc3ccccc3)[c][nH]c2c1 + hydrogen atom, [H] | 119.2
C-H: Cc1[c]c2[nH]cc(Cc3ccccc3)c2cc1 + hydrogen atom, [H] | 113.4
C-H: Cc1[c]cc2c(Cc3ccccc3)c[nH]c2c1 + hydrogen atom, [H] | 112.9
C-H: Cc1ccc2c(Cc3cc[c]cc3)c[nH]c2c1 + hydrogen atom, [H] | 112.8
C-H: Cc1c[c]c2c(Cc3ccccc3)c[nH]c2c1 + hydrogen atom, [H] | 112.8
C-H: Cc1ccc2c(Cc3[c]cccc3)c[nH]c2c1 + hydrogen atom, [H] | 112.4
C-H: Cc1ccc2c(Cc3c[c]ccc3)c[nH]c2c1 + hydrogen atom, [H] | 112.3
C-C: methyl radical, [CH3] + [c]1ccc2c(Cc3ccccc3)c[nH]c2c1 | 103.1
C-C: Cc1ccc2[c]c[nH]c2c1 + benzyl radical, [CH2]c1ccccc1 | 98.4
C-C: [CH2]c1c[nH]c2cc(C)ccc12 + phenyl radical, [c]1ccccc1 | 90.5
N-H: Cc1ccc2c(c1)[N]C=C2Cc1ccccc1 + hydrogen atom, [H] | 89.6
C-H: [CH2]c1ccc2c(Cc3ccccc3)c[nH]c2c1 + hydrogen atom, [H] | 88.6
C-H: Cc1ccc2c([CH]c3ccccc3)c[nH]c2c1 + hydrogen atom, [H] | 81.3

Cc1ccc2c(N)c[nH]c2c1

C-H: Cc1[c]c2[nH]cc(N)c2cc1 + hydrogen atom, [H] | 113.4
C-H: Cc1[c]cc2c(N)c[nH]c2c1 + hydrogen atom, [H] | 113.0
C-H: Cc1c[c]c2c(N)c[nH]c2c1 + hydrogen atom, [H] | 112.7
C-H: Cc1ccc2c(N)[c][nH]c2c1 + hydrogen atom, [H] | 110.3
C-N: Cc1ccc2[c]c[nH]c2c1 + amino radical, [NH2] | 106.3
C-C: methyl radical, [CH3] + Nc1c[nH]c2c[c]ccc12 | 103.1
C-H: [CH2]c1ccc2c(N)c[nH]c2c1 + hydrogen atom, [H] | 88.4
N-H: Cc1ccc2c([NH])c[nH]c2c1 + hydrogen atom, [H] | 82.7
N-H: Cc1ccc2c(c1)[N]C=C2N + hydrogen atom, [H] | 79.9

Cc1ccc2c(O)c[nH]c2c1

C-H: Cc1[c]c2[nH]cc(O)c2cc1 + hydrogen atom, [H] | 113.5
C-H: Cc1[c]cc2c(O)c[nH]c2c1 + hydrogen atom, [H] | 113.1
C-O: Cc1ccc2[c]c[nH]c2c1 + hydroxyl radical, [OH] | 112.7
C-H: Cc1c[c]c2c(O)c[nH]c2c1 + hydrogen atom, [H] | 112.4
C-H: Cc1ccc2c(O)[c][nH]c2c1 + hydrogen atom, [H] | 112.0
C-C: methyl radical, [CH3] + Oc1c[nH]c2c[c]ccc12 | 103.3
C-H: [CH2]c1ccc2c(O)c[nH]c2c1 + hydrogen atom, [H] | 88.4
N-H: Cc1ccc2c(c1)[N]C=C2O + hydrogen atom, [H] | 83.3
O-H: Cc1ccc2c([O])c[nH]c2c1 + hydrogen atom, [H] | 74.6

Cc1ccc2c(S)c[nH]c2c1

C-H: Cc1ccc2c(S)[c][nH]c2c1 + hydrogen atom, [H] | 118.2
C-H: Cc1c[c]c2c(S)c[nH]c2c1 + hydrogen atom, [H] | 113.8
C-H: Cc1[c]c2[nH]cc(S)c2cc1 + hydrogen atom, [H] | 113.5
C-H: Cc1[c]cc2c(S)c[nH]c2c1 + hydrogen atom, [H] | 112.9
C-C: methyl radical, [CH3] + Sc1c[nH]c2c[c]ccc12 | 103.3
C-S: Cc1ccc2[c]c[nH]c2c1 + sulfanyl radical, [SH] | 95.4
C-H: [CH2]c1ccc2c(S)c[nH]c2c1 + hydrogen atom, [H] | 88.8
N-H: Cc1ccc2c(c1)[N]C=C2S + hydrogen atom, [H] | 86.4
S-H: Cc1ccc2c([S])c[nH]c2c1 + hydrogen atom, [H] | 74.5

Cc1ccc2c([N+](=O)[O-])c[nH]c2c1

C-H: Cc1ccc2c([N+](=O)[O-])[c][nH]c2c1 + hydrogen atom, [H] | 121.9
C-H: Cc1c[c]c2c([N+](=O)[O-])c[nH]c2c1 + hydrogen atom, [H] | 114.9
C-H: Cc1[c]c2[nH]cc([N+](=O)[O-])c2cc1 + hydrogen atom, [H] | 114.0
C-H: Cc1[c]cc2c([N+](=O)[O-])c[nH]c2c1 + hydrogen atom, [H] | 113.1
C-C: methyl radical, [CH3] + O=[N+]([O-])c1c[nH]c2c[c]ccc12 | 103.8
N-H: Cc1ccc2c(c1)[N]C=C2[N+](=O)[O-] + hydrogen atom, [H] | 94.0
C-H: [CH2]c1ccc2c([N+](=O)[O-])c[nH]c2c1 + hydrogen atom, [H] | 89.3
C-N: Cc1ccc2[c]c[nH]c2c1 + O=[N+][O-] | 81.4